# Conformers of C=C[C@H]1C[C@@H]1/C=C\SC (computed, gas phase, atoms numbered as in the SMILES, hydrogens last, ±0.1 kcal/mol)

{"conformer": "1", "shape": "C1-C2-C3-C4 16°; C4-C5-C6-C7 153°; C6-C7-S8-C9 -155°", "delta_e_kcal_per_mol": 0.00}
{"conformer": "2", "shape": "C1-C2-C3-C4 149°; C4-C5-C6-C7 -129°; C6-C7-S8-C9 -176°", "delta_e_kcal_per_mol": 0.14}
{"conformer": "3", "shape": "C1-C2-C3-C4 11°; C4-C5-C6-C7 -151°; C6-C7-S8-C9 -176°", "delta_e_kcal_per_mol": 1.08}
{"conformer": "4", "shape": "C1-C2-C3-C4 17°; C4-C5-C6-C7 84°; C6-C7-S8-C9 179°", "delta_e_kcal_per_mol": 1.69}